## Effects of one substituent, calculated (gas phase, 298.15 K, machine-learned potential, ±0.02 eV)

### Bond dissociation enthalpy

substituent,molecule,product,bond dissociation enthalpy (eV)
vinyl,C=Cc1cccc(C(=O)CCc2ccccc2)c1,C=Cc1[c]c(C(=O)CCc2ccccc2)ccc1 + [H],4.814
ethyl,CCc1cccc(C(=O)CCc2ccccc2)c1,CCc1[c]c(C(=O)CCc2ccccc2)ccc1 + [H],4.834
mercapto,O=C(CCc1ccccc1)c1cccc(S)c1,O=C(CCc1ccccc1)c1[c]c(S)ccc1 + [H],4.843
hydroxy,O=C(CCc1ccccc1)c1cccc(O)c1,O=C(CCc1ccccc1)c1[c]c(O)ccc1 + [H],4.865
fluoro,O=C(CCc1ccccc1)c1cccc(F)c1,O=C(CCc1ccccc1)c1[c]c(F)ccc1 + [H],4.959

substituent,molecule,product,bond dissociation enthalpy (eV)
dimethylamino,CN(C)CC(=O)CC(N)=O,CN(C)C[C]=O + [CH2]C(N)=O,3.472
bromo,NC(=O)CC(=O)CBr,[CH2]C(N)=O + O=[C]CBr,3.478
isopropyl,CC(C)CC(=O)CC(N)=O,CC(C)C[C]=O + [CH2]C(N)=O,3.522
nitro,NC(=O)CC(=O)C[N+](=O)[O-],[CH2]C(N)=O + O=[C]C[N+](=O)[O-],3.555
benzyl,NC(=O)CC(=O)CCc1ccccc1,[CH2]C(N)=O + O=[C]CCc1ccccc1,3.564

### Proton affinity

substituent,molecule,product,proton affinity (eV)
methylsulfonyl,CS(=O)(=O)c1ccc(CO)nn1,CS(=O)(=O)c1ccc(CO)[nH+]n1,9.402
formyl,O=Cc1ccc(CO)nn1,O=Cc1ccc(CO)[nH+]n1,9.492
mercapto,OCc1ccc(S)nn1,OCc1ccc(S)n[nH+]1,9.750
methyl,Cc1ccc(CO)nn1,Cc1ccc(CO)[nH+]n1,9.896
ethyl,CCc1ccc(CO)nn1,CCc1ccc(CO)[nH+]n1,9.929